# Reaction thermochemistry, calculated (gas phase, 298.15 K, ±0.02 to 0.04 eV)

reaction	ΔH (eV)	ΔG (eV)	log10 K
C#CCC=CC(=O)CN + CO (methanol) → C#CCC=CC(O)(CN)OC	-0.454	0.156	-2.6
C#CCC=CC(=O)CN + C#N (hydrogen cyanide) → C#CCC=CC(O)(C#N)CN	-0.487	0.046	-0.8
C#CCC=CC(=O)CN + Cl (hydrogen chloride) → C#CCC(Cl)CC(=O)CN	-0.573	-0.086	1.5
C#CCC=CC(=O)CN + O (water) → C#CCC=CC(O)(O)CN	-0.245	0.300	-5.1
C#CCC=CC(=O)CN + O (water) → C#CCC(O)CC(=O)CN	-0.489	0.054	-0.9
C#CCC=CC(=O)CN + [H][H] (hydrogen) → C#CCCCC(=O)CN	-1.243	-0.850	14.4
C#CCC=CC(=O)CN + O (water) → C#CCCC(O)C(=O)CN	-0.461	0.083	-1.4
C#CCC=CC(=O)CN + Br (hydrogen bromide) → C#CCC(Br)CC(=O)CN	-0.698	-0.214	3.6
C#CCC=CC(=O)CNC(C)=O + O (water) → C#CCCC(O)C(=O)CNC(C)=O	-0.411	0.101	-1.7
C#CCC=CC(=O)CNC(C)=O + C (methane) → C#CCC (ethylacetylene) + C=CC(=O)CNC(C)=O	0.238	0.148	-2.5
C#CCC=CC(=O)CNC(C)=O + BrBr (bromine) → C#CCC(Br)C(Br)C(=O)CNC(C)=O	-1.017	-0.482	8.1
C#CCC=CC(=O)CNC(C)=O + [H][H] (hydrogen) → C#CCC=CC(O)CNC(C)=O	-0.531	-0.149	2.5
C#CCC=CC(=O)CNC(C)=O + CN (methylamine) → C#CCC=CC(CNC(C)=O)=NC + O (water)	0.042	0.136	-2.3
C#CCC=CC(=O)CNC(C)=O + Cl (hydrogen chloride) → C#CCCC(Cl)C(=O)CNC(C)=O	-0.473	0.020	-0.3
C#CCC=CC(=O)CNC(C)=O + O (water) → C#CCC(O)CC(=O)CNC(C)=O	-0.454	0.065	-1.1
C#CCC=CC(=O)CNC(C)=O + ClCl (chlorine) → C#CCC=CC(=O)CNC(=O)CCl + Cl (hydrogen chloride)	-1.088	-1.036	17.5
C#CCC=CC(=O)CO + [H][H] (hydrogen) → C#CCC=CC(O)CO	-0.518	-0.146	2.5
C#CCC=CC(=O)CO + C (methane) → C#CC (propyne) + CC=CC(=O)CO	0.041	-0.019	0.3
C#CCC=CC(=O)CO + [H][H] (hydrogen) → C=CCC=CC(=O)CO	-1.750	-1.371	23.2
C#CCC=CC(=O)CO + C#N (hydrogen cyanide) → C#CCC=CC(O)(C#N)CO	-0.324	0.167	-2.8
C#CCC=CC(=O)CO → C#CCC=CC(=O)C=O + [H][H] (hydrogen)	1.047	0.658	-11.1
C#CCC=CC(=O)CO + Cl (hydrogen chloride) → C#CCC(Cl)CC(=O)CO	-0.583	-0.105	1.8
C#CCC=CC(=O)CO + CN (methylamine) → C#CCC=CC(CO)=NC + O (water)	0.034	0.115	-1.9
C#CCC=CC(=O)CO + Br (hydrogen bromide) → C#CCCC(Br)C(=O)CO	-0.593	-0.117	2.0
C#CCC=CC(=O)COC + NO (hydroxylamine) → C#CCC=CC(COC)=NO + O (water)	-0.517	-0.445	7.5
C#CCC=CC(=O)COC + C (methane) → C#CCC (ethylacetylene) + C=CC(=O)COC	0.232	0.119	-2.0
C#CCC=CC(=O)COC + Br (hydrogen bromide) → C#CCC(Br)CC(=O)COC	-0.720	-0.251	4.2
C#CCC=CC(=O)COC + CO (methanol) → C#CCC=CC(O)(COC)OC	-0.314	0.242	-4.1
C#CCC=CC(=O)COC + C=CC=C (1,3-butadiene) → C#CCC1CC=CCC1C(=O)COC	-1.709	-1.043	17.6
C#CCC=CC(=O)COC + C (methane) → C#CC (propyne) + CC=CC(=O)COC	0.042	-0.030	0.5
C#CCC=CC(=O)COC + C#N (hydrogen cyanide) → C#CCC=CC(O)(C#N)COC	-0.352	0.140	-2.4
C#CCC=CC(=O)COC + BrBr (bromine) → C#CCC(Br)C(Br)C(=O)COC	-1.058	-0.556	9.4
C#CCC=CC(=O)COC(F)(F)F + Br (hydrogen bromide) → C#CCC(Br)CC(=O)COC(F)(F)F	-0.691	-0.207	3.5
C#CCC=CC(=O)COC(F)(F)F + [H][H] (hydrogen) → C#CCC=CC(O)COC(F)(F)F	-0.678	-0.301	5.1
C#CCC=CC(=O)COC(F)(F)F + O (water) → C#CCC=CC(O)(O)COC(F)(F)F	-0.252	0.253	-4.3
C#CCC=CC(=O)COC(F)(F)F + Cl (hydrogen chloride) → C#CCC(Cl)CC(=O)COC(F)(F)F	-0.612	-0.141	2.4
C#CCC=CC(=O)COC(F)(F)F + CO (methanol) → C#CCC=CC(O)(COC(F)(F)F)OC	-0.432	0.135	-2.3
C#CCC=CC(=O)COC(F)(F)F + [H][H] (hydrogen) → C=CCC=CC(=O)COC(F)(F)F	-1.755	-1.375	23.2
C#CCC=CC(=O)COC(F)(F)F + O (water) → C#CCCC(O)C(=O)COC(F)(F)F	-0.407	0.095	-1.6
C#CCC=CC(=O)COC(F)(F)F + C (methane) → C#CCC=CC + O=CCOC(F)(F)F	0.467	0.317	-5.4
C#CCC=CC(=O)CP(C)C + NO (hydroxylamine) → C#CCC=CC(CP(C)C)=NO + O (water)	-0.488	-0.425	7.2
C#CCC=CC(=O)CP(C)C + ClCl (chlorine) → C#CC(Cl)C=CC(=O)CP(C)C + Cl (hydrogen chloride)	-1.063	-1.046	17.7
C#CCC=CC(=O)CP(C)C + C=CC=C (1,3-butadiene) → C#CCC1CC=CCC1C(=O)CP(C)C	-1.683	-1.043	17.6
C#CCC=CC(=O)CP(C)C + C (methane) → C#CCC=C (allylacetylene) + CC(=O)CP(C)C	0.251	0.119	-2.0
C#CCC=CC(=O)CP(C)C + Cl (hydrogen chloride) → C#CCC(Cl)CC(=O)CP(C)C	-0.639	-0.165	2.8
C#CCC=CC(=O)CP(C)C + Cl (hydrogen chloride) → C#CCCC(Cl)C(=O)CP(C)C	-0.557	-0.085	1.4
C#CCC=CC(=O)CP(C)C + BrBr (bromine) → C#CCC(Br)C(Br)C(=O)CP(C)C	-1.076	-0.555	9.4
C#CCC=CC(=O)CP(C)C + C#N (hydrogen cyanide) → C#CCC=CC(O)(C#N)CP(C)C	-0.260	0.227	-3.8
C#CCCC(=O)C=C + ClCl (chlorine) → C#CCC(Cl)C(=O)C=C + Cl (hydrogen chloride)	-1.146	-1.115	18.8
C#CCCC(=O)C=C + ClCl (chlorine) → C#CC(Cl)CC(=O)C=C + Cl (hydrogen chloride)	-1.108	-1.070	18.1
C#CCCC(=O)C=C + C=CC=C (1,3-butadiene) → C#CCCC(=O)C1CC=CCC1	-1.685	-1.052	17.8
C#CCCC(=O)C=C + Cl (hydrogen chloride) → C#CCCC(=O)CCCl	-0.598	-0.138	2.3
C#CCCC(=O)C=C + NO (hydroxylamine) → C#CCCC(C=C)=NO + O (water)	-0.514	-0.431	7.3
C#CCCC(=O)C=C + [H][H] (hydrogen) → C#CCCC(O)C=C	-0.578	-0.193	3.3
C#CCCC(=O)C=C + C (methane) → C#C (acetylene) + C=CC(=O)CCC	0.315	0.317	-5.4
C#CCCC(=O)C=C + CN (methylamine) → C#CCCC(C=C)=NC + O (water)	-0.030	0.025	-0.4
C=C(C)C=CC(=O)Cc1ccc(C#N)cc1 + O[N+](=O)[O-] (nitric acid) → C=C(C)C=CC(=O)Cc1ccc(C#N)cc1[N+](=O)[O-] + O (water)	-1.169	-1.084	18.3
C=C(C)C=CC(=O)Cc1ccc(C#N)cc1 + C (methane) → C=C(C)C=CC(C)=O + Cc1ccc(C#N)cc1	0.063	-0.103	1.7
C=C(C)C=CC(=O)Cc1ccc(C#N)cc1 + O (water) → CC(C)(O)C=CC(=O)Cc1ccc(C#N)cc1	-0.362	0.134	-2.3
C=C(C)C=CC(=O)Cc1ccc(C#N)cc1 + O[N+](=O)[O-] (nitric acid) → C=C(C)C=CC(=O)Cc1ccc(C#N)c([N+](=O)[O-])c1 + O (water)	-1.036	-0.956	16.2
C=C(C)C=CC(=O)Cc1ccc(C#N)cc1 + C=CC=C (1,3-butadiene) → CC1(C=CC(=O)Cc2ccc(C#N)cc2)CC=CCC1	-1.561	-0.889	15.0
C=C(C)C=CC(=O)Cc1ccc(C#N)cc1 + BrBr (bromine) → C=C(C)C(Br)C(Br)C(=O)Cc1ccc(C#N)cc1	-0.932	-0.425	7.2
C=C(C)C=CC(=O)Cc1ccc(C#N)cc1 + CO (methanol) → C=C(C)C=CC(O)(Cc1ccc(C#N)cc1)OC	-0.346	0.219	-3.7
C=C(C)C=CC(=O)Cc1ccc(C#N)cc1 + ClCl (chlorine) → C=C(C)C=CC(=O)C(Cl)c1ccc(C#N)cc1 + Cl (hydrogen chloride)	-1.158	-1.133	19.2
C=C(C)CC(=O)C=CC(F)(F)F + Cl (hydrogen chloride) → C=C(C)CC(=O)CC(Cl)C(F)(F)F	-0.626	-0.136	2.3
C=C(C)CC(=O)C=CC(F)(F)F + CO (methanol) → C=C(C)CC(O)(C=CC(F)(F)F)OC	-0.369	0.202	-3.4
C=C(C)CC(=O)C=CC(F)(F)F + BrBr (bromine) → CC(Br)(CBr)CC(=O)C=CC(F)(F)F	-1.208	-0.654	11.1
C=C(C)CC(=O)C=CC(F)(F)F + C=CC=C (1,3-butadiene) → CC1(CC(=O)C=CC(F)(F)F)CC=CCC1	-1.651	-0.949	16.0
C=C(C)CC(=O)C=CC(F)(F)F + O (water) → C=C(C)CC(O)(O)C=CC(F)(F)F	-0.288	0.241	-4.1
C=C(C)CC(=O)C=CC(F)(F)F + CN (methylamine) → C=C(C)CC(C=CC(F)(F)F)=NC + O (water)	-0.139	-0.072	1.2
C=C(C)CC(=O)C=CC(F)(F)F + Cl (hydrogen chloride) → CC(C)(Cl)CC(=O)C=CC(F)(F)F	-0.726	-0.225	3.8
C=C(C)CC(=O)C=CC(F)(F)F + [H][H] (hydrogen) → C=C(C)CC(=O)CCC(F)(F)F	-1.461	-1.081	18.3
C=C(C)CC(=O)C=Cc1ccncc1 + Br (hydrogen bromide) → CC(C)(Br)CC(=O)C=Cc1ccncc1	-0.788	-0.271	4.6
C=C(C)CC(=O)C=Cc1ccncc1 + CO (methanol) → C=C(C)CC(O)(C=Cc1ccncc1)OC	-0.304	0.282	-4.8
C=C(C)CC(=O)C=Cc1ccncc1 + O[N+](=O)[O-] (nitric acid) → C=C(C)CC(=O)C=Cc1ccncc1[N+](=O)[O-] + O (water)	-1.063	-0.964	16.3
C=C(C)CC(=O)C=Cc1ccncc1 + C (methane) → C=C(C)C (isobutene) + CC(=O)C=Cc1ccncc1	0.085	-0.003	0.1
C=C(C)CC(=O)C=Cc1ccncc1 + Cl (hydrogen chloride) → CC(C)(Cl)CC(=O)C=Cc1ccncc1	-0.733	-0.228	3.9
C=C(C)CC(=O)C=Cc1ccncc1 + ClCl (chlorine) → C=C(C)CC(=O)C=Cc1ccncc1Cl + Cl (hydrogen chloride)	-1.205	-1.159	19.6
C=C(C)CC(=O)C=Cc1ccncc1 + [H][H] (hydrogen) → C=C(C)CC(=O)CCc1ccncc1	-1.195	-0.782	13.2
C=C(C)CC(=O)C=Cc1ccncc1 + BrBr (bromine) → CC(Br)(CBr)CC(=O)C=Cc1ccncc1	-1.211	-0.649	11.0
C=CC(=O)CBr + CO (methanol) → C=CC(O)(CBr)OC	-0.446	0.133	-2.2
C=CC(=O)CBr + O (water) → O=C(CBr)CCO	-0.445	0.056	-0.9
C=CC(=O)CBr + Cl (hydrogen chloride) → CC(Cl)C(=O)CBr	-0.631	-0.159	2.7
C=CC(=O)CBr + NO (hydroxylamine) → C=CC(CBr)=NO + O (water)	-0.571	-0.480	8.1
C=CC(=O)CBr + Br (hydrogen bromide) → CC(Br)C(=O)CBr	-0.743	-0.264	4.5
C=CC(=O)CBr + ClCl (chlorine) → C=CC(=O)C(Cl)Br + Cl (hydrogen chloride)	-1.094	-1.062	17.9
C=CC(=O)CBr + O (water) → C=CC(O)(O)CBr	-0.279	0.249	-4.2
C=CC(=O)CBr + C#N (hydrogen cyanide) → C=CC(O)(C#N)CBr	-0.430	0.078	-1.3
C=CC(=O)CC(=O)O + [H][H] (hydrogen) → C=CC(O)CC(=O)O	-0.703	-0.329	5.6
C=CC(=O)CC(=O)O + CN (methylamine) → C=CC(=O)CC(=O)NC + O (water)	-0.393	-0.377	6.4
C=CC(=O)CC(=O)O + Cl (hydrogen chloride) → CC(Cl)C(=O)CC(=O)O	-0.642	-0.193	3.3
C=CC(=O)CC(=O)O + Br (hydrogen bromide) → O=C(O)CC(=O)CCBr	-0.697	-0.249	4.2
C=CC(=O)CC(=O)O + [H][H] (hydrogen) → CCC(=O)CC(=O)O	-1.328	-0.972	16.4
C=CC(=O)CC(=O)O + CO (methanol) → C=CC(O)(CC(=O)O)OC	-0.370	0.192	-3.2
C=CC(=O)CC(=O)O + O (water) → O=C(O)CC(=O)CCO	-0.442	0.033	-0.6
C=CC(=O)CC(=O)O + C#N (hydrogen cyanide) → C=CC(O)(C#N)CC(=O)O	-0.472	0.024	-0.4